# Conformers of C=CC[C@@H]1COC(=O)[C@H]1c1ccc(F)cc1 (computed, gas phase, atoms numbered as in the SMILES, hydrogens last, ±0.1 kcal/mol)

| conformer | shape | ΔE (kcal/mol) |
| --- | --- | --- |
| 1 | C1-C2-C3-C4 116°; C2-C3-C4-C5 -64°; C7-C9-C10-C11 45° | 0.00 |
| 2 | C1-C2-C3-C4 115°; C2-C3-C4-C5 61°; C7-C9-C10-C11 -134° | 0.52 |
| 3 | C1-C2-C3-C4 -114°; C2-C3-C4-C5 -63°; C7-C9-C10-C11 -136° | 0.54 |
| 4 | C1-C2-C3-C4 -126°; C2-C3-C4-C5 -178°; C7-C9-C10-C11 -125° | 0.90 |
| 5 | C1-C2-C3-C4 -112°; C2-C3-C4-C5 61°; C7-C9-C10-C11 45° | 0.92 |